Computed enthalpies of isomers (isolated molecules, 298.15 K)

**C13H20N2O (±3 kJ/mol)**

| isomer | ΔH relative to the lowest isomer listed (kJ/mol) |
| --- | --- |
| CO/C(CCc1ccccc1)=N/CN(C)C | 177.9 |
| COC[C@H]1Cc2ccncc2CN1C(C)C | 169.7 |
| Cc1ccc(CC(=O)N(C)CN(C)C)cc1 | 98.0 |
| CC(C)(C)COC(=N)Cc1ccc(N)cc1 | 60.4 |
| CC(=O)NCNc1cccc(C(C)(C)C)c1 | 16.5 |
| CC(C)(C)CC(=O)NCc1ccc(N)cc1 | 0.0 |

**C9H18N2O (±0.9 kJ/mol)**

| isomer | ΔH relative to the lowest isomer listed (kJ/mol) |
| --- | --- |
| NC[C@H]1CC[C@@H]2COCC[C@@]12N | 24.3 |
| NC[C@H]1CC[C@H]2COCC[C@]12N | 15.1 |
| NC[C@H]1CC[C@@H]2COCC[C@]12N | 5.5 |
| NC[C@H]1CC[C@H]2COCC[C@@]12N | 0.0 |